# Computed bond dissociation enthalpy by substituent (isolated molecules, 298.15 K, machine-learned potential, ±0.6 kcal/mol)

| substituent | molecule | product | bond dissociation enthalpy (kcal/mol) |
| --- | --- | --- | --- |
| ethyl | CCc1cccc(S(=O)(=O)NCC#N)c1 | CCc1cc[c]c(S(=O)(=O)NCC#N)c1 + [H] | 114.5 |
| cyano | N#CCNS(=O)(=O)c1cccc(C#N)c1 | N#CCNS(=O)(=O)c1[c]ccc(C#N)c1 + [H] | 114.6 |
| methyl | Cc1cccc(S(=O)(=O)NCC#N)c1 | Cc1cc[c]c(S(=O)(=O)NCC#N)c1 + [H] | 114.6 |
| isopropyl | CC(C)c1cccc(S(=O)(=O)NCC#N)c1 | CC(C)c1cc[c]c(S(=O)(=O)NCC#N)c1 + [H] | 114.6 |
| acetyl | CC(=O)c1cccc(S(=O)(=O)NCC#N)c1 | CC(=O)c1cc[c]c(S(=O)(=O)NCC#N)c1 + [H] | 114.7 |
| methylsulfonyl | CS(=O)(=O)c1cccc(S(=O)(=O)NCC#N)c1 | CS(=O)(=O)c1cc[c]c(S(=O)(=O)NCC#N)c1 + [H] | 114.8 |
| methylthio | CSc1cccc(S(=O)(=O)NCC#N)c1 | CSc1cc[c]c(S(=O)(=O)NCC#N)c1 + [H] | 115.0 |
| fluoro | N#CCNS(=O)(=O)c1cccc(F)c1 | N#CCNS(=O)(=O)c1[c]ccc(F)c1 + [H] | 115.2 |
| aminomethyl | N#CCNS(=O)(=O)c1cccc(CN)c1 | N#CCNS(=O)(=O)c1[c]ccc(CN)c1 + [H] | 115.2 |
| hydroxymethyl | N#CCNS(=O)(=O)c1cccc(CO)c1 | N#CCNS(=O)(=O)c1[c]ccc(CO)c1 + [H] | 115.4 |
| acetamido | CC(=O)Nc1cccc(S(=O)(=O)NCC#N)c1 | CC(=O)Nc1cc[c]c(S(=O)(=O)NCC#N)c1 + [H] | 115.5 |
| amino | N#CCNS(=O)(=O)c1cccc(N)c1 | N#CCNS(=O)(=O)c1[c]ccc(N)c1 + [H] | 115.7 |

| substituent | molecule | product | bond dissociation enthalpy (kcal/mol) |
| --- | --- | --- | --- |
| methylthio | CSCC(=O)N(C)Cc1ccc(F)cc1 | CSCC(=O)[N]Cc1ccc(F)cc1 + [CH3] | 88.6 |
| allyl | C=CCCC(=O)N(C)Cc1ccc(F)cc1 | C=CCCC(=O)[N]Cc1ccc(F)cc1 + [CH3] | 89.1 |
| 2-furyl | CN(Cc1ccc(F)cc1)C(=O)Cc1ccco1 | [CH3] + O=C(Cc1ccco1)[N]Cc1ccc(F)cc1 | 89.1 |
| H | CC(=O)N(C)Cc1ccc(F)cc1 | CC(=O)[N]Cc1ccc(F)cc1 + [CH3] | 89.9 |
| silyl | CN(Cc1ccc(F)cc1)C(=O)C[SiH3] | [CH3] + O=C(C[SiH3])[N]Cc1ccc(F)cc1 | 90.0 |
| fluoro | CN(Cc1ccc(F)cc1)C(=O)CF | [CH3] + O=C(CF)[N]Cc1ccc(F)cc1 | 90.8 |